Computed geometry (isolated molecules, Å, at the energy minimum)

15
C5H6N2O2
H 1.576 -1.792 -0.011
H -2.159 -0.336 -1.177
H 2.144 2.188 1.970
C -1.178 -2.195 -1.505
N -0.004 -2.681 -1.151
H 1.108 2.984 0.753
C -0.231 -0.587 -0.360
H -1.919 -2.716 -2.086
O -1.014 1.562 0.181
H 0.385 2.348 2.240
C 0.594 -1.682 -0.435
O 1.027 0.914 0.883
C 1.167 2.199 1.501
N -1.363 -0.937 -1.053
C -0.135 0.732 0.249

Structure: COC(=O)c1cnc[nH]1